## Tautomeric equilibria, computed (gas phase, 298.15 K, ±1.7 kJ/mol)

| tautomer A | tautomer B | ΔH (A to B) (kJ/mol) | ΔG (A to B) (kJ/mol) | B at equilibrium (%) |
| --- | --- | --- | --- | --- |
| CSCN=CC[N+](=O)[O-] | CSCNC=C=[N+]([O-])O | 159 | 157 | <1 |
| CSCN=CC[N+](=O)[O-] | CSCNC=C[N+](=O)[O-] | -27 | -23 | >99 |
| CSCN=CC[N+](=O)[O-] | CSCN=CC=[N+]([O-])O | 15 | 20 | <1 |
| N#CCC=NC[N+](=O)[O-] | N#CCC=NC=[N+]([O-])O | 32 | 35 | <1 |